Computed enthalpies of isomers of C7H5NO3 (isolated molecules, 298.15 K, ±2 kJ/mol):

{"isomer": "O=Cc1cccc([N+](=O)[O-])c1", "delta_h_relative_to_the_lowest_isomer_listed_kj_per_mol": 187}
{"isomer": "C#CN(C(=O)O)c1ccco1", "delta_h_relative_to_the_lowest_isomer_listed_kj_per_mol": 134}
{"isomer": "COC(=O)c1ccc(C#N)o1", "delta_h_relative_to_the_lowest_isomer_listed_kj_per_mol": 0}
{"isomer": "CC#Cc1ccc([N+](=O)[O-])o1", "delta_h_relative_to_the_lowest_isomer_listed_kj_per_mol": 400}